Ladder of single atoms of Al and O, Al6O11, computed

Start (Å):
Al (-0.05, -0.05, 0.05); O (-0.03, 1.86, 0.07); Al (0.00, 3.65, -0.02); Al (-0.08, 5.52, 0.01); O (-0.03, 7.40, 0.09); O (-0.02, 9.11, 0.02); O (-0.03, 11.15, 0.05); O (3.75, 0.06, 0.03); O (3.87, 1.79, -0.07); O (3.90, 3.80, 0.03); O (3.85, 5.57, -0.07); O (3.91, 7.33, -0.09); O (3.87, 9.21, 0.01); O (3.81, 11.04, -0.02); Al (1.98, 2.03, -0.03); Al (1.97, 5.93, 0.01); Al (2.04, 9.41, -0.04)

Relaxed: Al6O11
Energy released: 3293 kJ/mol, ±2%

Relaxed positions (Å):
Al (3.51, 0.29, -0.30); O (0.29, 2.48, 0.10); Al (-1.39, 2.48, 0.26); Al (-2.07, 6.29, 0.43); O (-0.41, 6.02, 0.25); O (2.21, 10.52, -0.18); O (2.62, 10.27, 1.10); O (3.00, 1.98, -1.01); O (3.18, 1.95, 0.56); O (2.02, 4.70, -0.85); O (2.19, 4.66, 0.74); O (2.09, 7.52, 0.02); O (4.86, 8.71, 0.09); O (4.45, 8.95, -1.19); Al (1.86, 3.04, -0.06); Al (1.26, 6.08, 0.07); Al (3.04, 8.88, -0.02)

Heated to 2200 K, 1.5 ps at each temperature: Al6O10 and O


Pair of linked rings of single atoms of C, Cl and Mg, C8Cl8Mg8

Start (Å):
C (3.99, -0.08, -0.03); Cl (3.42, 2.00, 0.09); Mg (1.85, 3.28, -0.05); C (-0.09, 3.82, 0.02); Cl (-2.01, 3.34, -0.07); Mg (-3.32, 1.89, 0.05); C (-3.90, -0.01, -0.05); Cl (-3.24, -1.99, -0.07); Mg (-1.92, -3.41, 0.04); C (0.04, -3.73, 0.05); Cl (1.87, -3.27, 0.03); Mg (3.27, -1.94, 0.04); C (8.17, 0.06, 0.05); Cl (7.34, -0.14, 1.99); Mg (5.87, -0.05, 3.22); C (4.10, -0.02, 3.89); Cl (1.86, -0.03, 3.45); Mg (0.68, -0.03, 1.83); C (0.29, 0.03, -0.08); Cl (0.72, 0.02, -1.93); Mg (2.12, 0.04, -3.54); C (4.10, -0.05, -3.80); Cl (5.78, 0.04, -3.25); Mg (7.32, -0.02, -2.01)

Relaxed: C8Cl8Mg8
Energy released: 4245 kJ/mol, ±2%

Relaxed positions (Å):
C (4.75, -0.82, -1.35); Cl (1.94, 1.77, 1.06); Mg (0.28, 3.23, 0.01); C (0.28, 5.25, 0.23); Cl (-1.69, 2.24, 1.27); Mg (-4.00, 1.65, 0.99); C (-5.57, 2.75, 0.37); Cl (-3.59, -0.53, 1.69); Mg (-1.27, -0.13, 1.74); C (0.15, -0.99, 0.44); Cl (4.83, -3.89, -0.14); Mg (3.16, -2.25, -0.19); C (7.76, -1.12, -3.69); Cl (7.79, -1.45, 0.18); Mg (5.64, -1.82, 0.90); C (3.80, -1.33, 1.83); Cl (0.07, -0.24, 3.65); Mg (1.88, -0.56, 2.15); C (1.12, -1.67, 0.05); Cl (0.21, 1.90, -1.94); Mg (1.67, 0.36, -0.97); C (3.59, -0.37, -1.41); Cl (8.72, -1.14, -5.04); Mg (6.78, -1.14, -1.96)


Spider of single atoms of C and H, C19H20

Start (Å):
H (1.30, -0.01, -0.03); C (0.87, 0.97, -0.06); H (-0.17, 1.15, -0.09); C (-0.89, 0.51, 0.02); H (-1.07, -0.54, -0.05); C (-0.24, -1.11, 0.05); H (0.69, -1.01, -0.04); C (2.13, 0.77, 0.48); H (3.06, 1.27, 0.97); C (3.72, 1.53, 0.10); H (4.32, 2.01, -0.61); C (0.82, 2.02, 0.49); H (1.30, 3.00, 0.95); C (1.54, 3.74, 0.05); H (1.68, 4.40, -0.73); C (-0.87, 2.08, 0.61); H (-1.42, 3.03, 0.86); C (-1.62, 3.74, 0.05); H (-1.84, 4.34, -0.80); C (-2.16, 0.92, 0.50); H (-3.08, 1.27, 0.93); C (-3.69, 1.56, -0.03); H (-4.39, 1.97, -0.76); C (-2.18, -0.89, 0.54); H (-2.95, -1.34, 0.98); C (-3.81, -1.52, 0.06); H (-4.33, -1.85, -0.78); C (-0.78, -2.17, 0.57); H (-1.07, -2.99, 0.81); C (-1.56, -3.70, 0.05); H (-1.84, -4.54, -0.75); C (0.88, -2.19, 0.54); H (1.28, -2.99, 0.94); C (1.61, -3.60, 0.10); H (1.83, -4.29, -0.82); C (2.13, -0.86, 0.51); H (2.98, -1.19, 0.97); C (3.66, -1.47, -0.01); H (4.56, -1.78, -0.77)

Relaxed: C7H7, C6H6, C3H3, C2H2 and CH2
Energy released: 8127 kJ/mol, ±2%

Relaxed positions (Å):
H (1.37, 1.99, 1.63); C (2.13, 2.60, 1.16); H (-0.73, 1.27, -0.19); C (-1.79, 1.44, -0.23); H (-1.45, -1.31, -0.72); C (-0.54, -1.60, -1.23); H (-0.60, -1.40, -2.29); C (3.34, 2.12, 1.04); H (5.29, 1.75, 1.67); C (4.54, 1.63, 0.90); H (4.82, 1.09, 0.00); C (1.72, 3.96, 0.71); H (2.33, 5.81, -0.22); C (2.64, 4.83, 0.12); H (3.67, 4.54, 0.00); C (0.42, 4.30, 0.90); H (-1.19, 5.07, 1.98); C (-0.83, 4.60, 1.07); H (-1.57, 4.38, 0.31); C (-2.99, 1.62, -0.29); H (-4.86, 2.37, 0.43); C (-4.35, 1.82, -0.34); H (-4.93, 1.45, -1.18); C (-3.64, -1.84, 0.86); H (-4.00, -0.85, 0.99); C (-3.21, -2.96, 0.71); H (-2.81, -3.93, 0.54); C (-0.09, -2.94, -0.89); H (-1.03, -5.83, -0.63); C (-2.00, -6.27, -0.43); H (-2.81, -6.58, -1.06); C (0.72, -3.77, -0.40); H (1.59, -4.84, 1.19); C (1.65, -4.55, 0.15); H (2.45, -4.97, -0.45); C (0.69, -1.14, -0.60); H (2.27, -2.15, 0.30); C (1.83, -1.18, 0.02); H (2.38, -0.28, 0.27)


Tree of single atoms of H and O, H6O6

Start (Å):
O (-0.09, 0.05, -0.04); H (-0.01, 1.01, -0.00); O (0.03, 1.95, 0.07); H (-0.02, 2.92, 0.03); O (0.01, 4.05, -0.07); H (0.05, 4.96, 0.02); O (-2.14, 2.17, -0.01); H (-1.08, 1.71, 0.09); O (0.95, 1.75, 0.09); H (2.10, 2.03, 0.03); O (-1.41, 3.85, -0.09); H (1.39, 3.82, -0.06)

Relaxed: H2O2, H2O (water), HO2 and HO
Energy released: 29.3 eV, ±2%

Relaxed positions (Å):
O (-0.75, -0.35, -0.31); H (0.13, 0.02, -0.10); O (0.60, 2.34, -0.73); H (0.79, 3.18, -0.26); O (0.53, 4.62, 0.62); H (-0.42, 4.44, 0.73); O (-2.13, 2.25, 0.12); H (-1.21, 2.04, -0.18); O (1.49, 1.42, -0.04); H (2.20, 1.34, -0.69); O (-2.06, 3.47, 0.62); H (0.59, 5.51, 0.27)